# Enthalpies of isomers of C17H31N3O2 (calculated, gas phase, 298.15 K, from a machine-learned potential, ±0.014 eV)

isomer: enthalpy above the lowest of these (eV)
CN[C@@H](C[C@@H]1CCCNC1)[C@H]1C[C@@H]2C[C@H]([N+](=O)[O-])C[C@H]2[C@@H]1C: 0.335
CN[C@@H](C[C@H]1CCCNC1)[C@@H]1C[C@H]2C[C@@H]([N+](=O)[O-])C[C@H]2[C@@H]1C: 0.120
CN[C@@H](C[C@@H]1CCCNC1)[C@H]1C[C@@H]2C[C@@H]([N+](=O)[O-])C[C@@H]2[C@H]1C: 0.070
CN[C@@H](C[C@@H]1CCCNC1)[C@@H]1C[C@H]2C[C@H]([N+](=O)[O-])C[C@H]2[C@@H]1C: 0.000